Bond lengths and angles of O=[N+]([O-])c1ccc([C@@H]2C=C[C@@H]([SiH3])C=C2)cc1, computed (gas phase, atoms numbered as in the SMILES, hydrogens last):

{"bond": "O1=N2", "length_angstrom": 1.222}
{"bond": "N2-O3", "length_angstrom": 1.222}
{"bond": "N2-C4", "length_angstrom": 1.467}
{"bond": "C4:C5", "length_angstrom": 1.384}
{"bond": "C5:C6", "length_angstrom": 1.390}
{"bond": "C6:C7", "length_angstrom": 1.393}
{"bond": "C7-C8", "length_angstrom": 1.516}
{"bond": "C8-C9", "length_angstrom": 1.507}
{"bond": "C9=C10", "length_angstrom": 1.334}
{"bond": "C10-C11", "length_angstrom": 1.495}
{"bond": "C11-Si12", "length_angstrom": 1.891}
{"bond": "C11-C13", "length_angstrom": 1.495}
{"bond": "C13=C14", "length_angstrom": 1.334}
{"bond": "C7:C15", "length_angstrom": 1.397}
{"bond": "C15:C16", "length_angstrom": 1.386}
{"bond": "C16:C4", "length_angstrom": 1.388}
{"bond": "C14-C8", "length_angstrom": 1.507}
{"bond": "C5-H17", "length_angstrom": 1.078}
{"bond": "C6-H18", "length_angstrom": 1.082}
{"bond": "C8-H19", "length_angstrom": 1.096}
{"bond": "C9-H20", "length_angstrom": 1.083}
{"bond": "C10-H21", "length_angstrom": 1.083}
{"bond": "C11-H22", "length_angstrom": 1.095}
{"bond": "Si12-H23", "length_angstrom": 1.475}
{"bond": "Si12-H24", "length_angstrom": 1.477}
{"bond": "Si12-H25", "length_angstrom": 1.477}
{"bond": "C13-H26", "length_angstrom": 1.083}
{"bond": "C14-H27", "length_angstrom": 1.083}
{"bond": "C15-H28", "length_angstrom": 1.082}
{"bond": "C16-H29", "length_angstrom": 1.078}

{"angle": "O1-N2-O3", "value_degrees": 124.7}
{"angle": "O1-N2-C4", "value_degrees": 117.6}
{"angle": "O3-N2-C4", "value_degrees": 117.7}
{"angle": "N2-C4-C5", "value_degrees": 118.8}
{"angle": "N2-C4-C16", "value_degrees": 118.9}
{"angle": "C5-C4-C16", "value_degrees": 122.3}
{"angle": "C4-C5-C6", "value_degrees": 118.4}
{"angle": "C5-C6-C7", "value_degrees": 120.9}
{"angle": "C6-C7-C8", "value_degrees": 121.2}
{"angle": "C6-C7-C15", "value_degrees": 119.1}
{"angle": "C8-C7-C15", "value_degrees": 119.7}
{"angle": "C7-C8-C9", "value_degrees": 110.4}
{"angle": "C7-C8-C14", "value_degrees": 110.4}
{"angle": "C9-C8-C14", "value_degrees": 111.4}